**Conformers, computed (isolated molecules, atoms numbered as in the SMILES, hydrogens last, machine-learned potential, ±0.1 kcal/mol)**

**FC(F)(F)N1CCC[C@H]2CCC[C@@H]21**

{"conformer": "1", "shape": "F1-C2-N5-C6 51°; C2 on N5 equatorial; C10 on C9 equatorial; C12 on C13 equatorial", "relative_energy_kcal_per_mol": 0.00}
{"conformer": "2", "shape": "F1-C2-N5-C6 -61°", "relative_energy_kcal_per_mol": 4.69}
{"conformer": "3", "shape": "F1-C2-N5-C6 -166°", "relative_energy_kcal_per_mol": 7.58}

**CO[C@H](N)C(=O)NCC(=O)O**

{"conformer": "1", "shape": "C1-O2-C3-N4 -66°; O2-C3-N4-H16 -71°; O2-C3-C5-O6 -179°; C3-C5-N7-C8 -177°; C5-N7-C8-C9 -76°; hydrogen bond O11-H···O6 1.75 Å", "relative_energy_kcal_per_mol": 0.00}
{"conformer": "2", "shape": "C1-O2-C3-N4 -66°; O2-C3-N4-H16 169°; O2-C3-C5-O6 -173°; C3-C5-N7-C8 163°; C5-N7-C8-C9 -71°", "relative_energy_kcal_per_mol": 0.12}
{"conformer": "3", "shape": "C1-O2-C3-N4 -69°; O2-C3-N4-H16 -72°; O2-C3-C5-O6 175°; C3-C5-N7-C8 -172°; C5-N7-C8-C9 95°", "relative_energy_kcal_per_mol": 0.61}
{"conformer": "4", "shape": "C1-O2-C3-N4 48°; O2-C3-N4-H16 93°; O2-C3-C5-O6 152°; C3-C5-N7-C8 -173°; C5-N7-C8-C9 -76°; hydrogen bond N4-H···O6 2.20 Å; hydrogen bond O11-H···O6 1.78 Å", "relative_energy_kcal_per_mol": 0.73}
{"conformer": "5", "shape": "C1-O2-C3-N4 -156°; O2-C3-N4-H16 -52°; O2-C3-C5-O6 -34°; C3-C5-N7-C8 176°; C5-N7-C8-C9 -175°", "relative_energy_kcal_per_mol": 1.20}

**OB(O)C1=C[C@H]1[SiH3]**

{"conformer": "1", "shape": "H8-O1-B2-O3 0°; O1-B2-O3-H9 180°; O1-B2-C4-C5 -1°", "relative_energy_kcal_per_mol": 0.00}
{"conformer": "2", "shape": "H8-O1-B2-O3 0°; O1-B2-O3-H9 -180°; O1-B2-C4-C5 -176°", "relative_energy_kcal_per_mol": 0.38}
{"conformer": "3", "shape": "H8-O1-B2-O3 180°; O1-B2-O3-H9 -180°; O1-B2-C4-C5 -3°", "relative_energy_kcal_per_mol": 1.18}

**CP(C)COCOC[Si](C)(C)C**

{"conformer": "1", "shape": "C1-P2-C4-O5 -54°; P2-C4-O5-C6 170°; C4-O5-C6-O7 -67°; O5-C6-O7-C8 -68°; C6-O7-C8-Si9 170°", "relative_energy_kcal_per_mol": 0.00}
{"conformer": "2", "shape": "C1-P2-C4-O5 100°; P2-C4-O5-C6 -73°; C4-O5-C6-O7 74°; O5-C6-O7-C8 66°; C6-O7-C8-Si9 174°", "relative_energy_kcal_per_mol": 1.33}
{"conformer": "3", "shape": "C1-P2-C4-O5 73°; P2-C4-O5-C6 -175°; C4-O5-C6-O7 65°; O5-C6-O7-C8 66°; C6-O7-C8-Si9 -170°", "relative_energy_kcal_per_mol": 1.34}
{"conformer": "4", "shape": "C1-P2-C4-O5 177°; P2-C4-O5-C6 81°; C4-O5-C6-O7 67°; O5-C6-O7-C8 66°; C6-O7-C8-Si9 -176°", "relative_energy_kcal_per_mol": 1.54}
{"conformer": "5", "shape": "C1-P2-C4-O5 -50°; P2-C4-O5-C6 -179°; C4-O5-C6-O7 64°; O5-C6-O7-C8 67°; C6-O7-C8-Si9 105°", "relative_energy_kcal_per_mol": 2.28}

**CN1C[C@H](c2ccccc2)CC1=O**

{"conformer": "1", "shape": "C3-C4-C5-C6 119°", "relative_energy_kcal_per_mol": 0.00}
{"conformer": "2", "shape": "C3-C4-C5-C6 34°", "relative_energy_kcal_per_mol": 0.77}

**NS(=O)(=O)[C@]1(Cl)CS[C@@H](Br)[C@H]1C/C=N\O**

{"conformer": "1", "shape": "H16-N1-S2-O3 -120°; N1-S2-C5-Cl6 64°; C9-C11-C12-C13 -54°; C11-C12-C13-N14 -71°; C13-N14-O15-H25 -177°", "relative_energy_kcal_per_mol": 0.00}
{"conformer": "2", "shape": "H16-N1-S2-O3 -177°; N1-S2-C5-Cl6 -44°; C9-C11-C12-C13 -139°; C11-C12-C13-N14 -138°; C13-N14-O15-H25 -177°; hydrogen bond N1-H···O15 2.08 Å", "relative_energy_kcal_per_mol": 0.05}
{"conformer": "3", "shape": "H16-N1-S2-O3 -153°; N1-S2-C5-Cl6 -171°; C9-C11-C12-C13 -64°; C11-C12-C13-N14 -77°; C13-N14-O15-H25 -176°", "relative_energy_kcal_per_mol": 0.41}
{"conformer": "4", "shape": "H16-N1-S2-O3 15°; N1-S2-C5-Cl6 63°; C9-C11-C12-C13 -135°; C11-C12-C13-N14 69°; C13-N14-O15-H25 179°", "relative_energy_kcal_per_mol": 0.81}